Computed acidities (isolated molecules, 298.15 K, machine-learned potential, ±0.5 kcal/mol):

NCCC=NCC(F)(F)F

{"ion_formed": "[NH-]CCC=NCC(F)(F)F", "atom": "N", "deprotonation_enthalpy_kcal_per_mol": 384.5}

NCCC=NCCN

{"ion_formed": "[NH-]CCC=NCCN", "atom": "N", "deprotonation_enthalpy_kcal_per_mol": 383.9}
{"ion_formed": "[NH-]CCN=CCCN", "atom": "N", "deprotonation_enthalpy_kcal_per_mol": 384.3}

NCCC=NCCO

{"ion_formed": "NCCC=NCC[O-]", "atom": "O", "deprotonation_enthalpy_kcal_per_mol": 363.3}
{"ion_formed": "[NH-]CCC=NCCO", "atom": "N", "deprotonation_enthalpy_kcal_per_mol": 389.0}

NCCC=NCc1ccccc1

{"ion_formed": "[NH-]CCC=NCc1ccccc1", "atom": "N", "deprotonation_enthalpy_kcal_per_mol": 390.4}

NCCN=CCC1CC1

{"ion_formed": "[NH-]CCN=CCC1CC1", "atom": "N", "deprotonation_enthalpy_kcal_per_mol": 392.3}